Computed reaction energies (isolated molecules, 298.15 K, ±0.7 kcal/mol)

reaction: reaction enthalpy (kcal/mol); ΔG (kcal/mol); log10 K
CC(C)(C)CCCS + ClCl (chlorine) = CC(C)(C)CCC(S)Cl + Cl (hydrogen chloride): -28.9; -27.8; 20.4
CC(C)(C)CCCS + ClCl (chlorine) = CC(C)(C)C(Cl)CCS + Cl (hydrogen chloride): -31.6; -30.1; 22.1
CC(C)(C)CCCS + C (methane) = CCC(C)(C)C + CCS: 2.9; 1.1; -0.8
CC(C)(C)CCCS + C (methane) = CCCC(C)(C)C + CS (methanethiol): 3.8; 1.9; -1.4
CCCC=Cc1cccc(N)c1 + Br (hydrogen bromide) = CCCCC(Br)c1cccc(N)c1: -15.0; -4.0; 2.9
CCCC=Cc1cccc(N)c1 + BrBr (bromine) = CCCC(Br)C(Br)c1cccc(N)c1: -26.8; -14.5; 10.6
CCCC=Cc1cccc(N)c1 + ClCl (chlorine) = CCC(Cl)C=Cc1cccc(N)c1 + Cl (hydrogen chloride): -31.4; -30.6; 22.4
CCCC=Cc1cccc(N)c1 + Cl (hydrogen chloride) = CCCCC(Cl)c1cccc(N)c1: -12.4; -1.1; 0.8
CCCC=Cc1cccc(N)c1 + O (water) = CCCC(O)Cc1cccc(N)c1: -8.9; 2.7; -2.0
CCCC=Cc1cccc(N)c1 + Br (hydrogen bromide) = CCCC(Br)Cc1cccc(N)c1: -16.1; -5.0; 3.7
CCCC=Cc1cccc(N)c1 + O (water) = CCCCC(O)c1cccc(N)c1: -7.8; 3.4; -2.5
CCCC=Cc1cccc(N)c1 + O[N+](=O)[O-] (nitric acid) = CCCC=Cc1cccc(N)c1[N+](=O)[O-] + O (water): -28.3; -26.3; 19.2